**Bonds broken and formed, computed (isolated molecules, 298.15 K, bond dissociation enthalpies in kJ/mol, from a machine-learned potential, ±2 kJ/mol)**

O=C(OCCc1ccccc1)C(O)Cl + methane, C → CCCOC(=O)C(O)Cl + benzene, c1ccccc1
Broken: C-C in O=C(OCCc1ccccc1)C(O)Cl 436, C-H in methane, C 438
Formed: C-C in CCCOC(=O)C(O)Cl 382, C-H in benzene, c1ccccc1 471
ΔH = 874 - 853 = 21 kJ/mol

O=C(OCCc1ccccc1)C(O)S + methane, C → CC(O)S + O=COCCc1ccccc1
Broken: C-C in O=C(OCCc1ccccc1)C(O)S 357, C-H in methane, C 438
Formed: C-C in CC(O)S 356, C-H in O=COCCc1ccccc1 414
ΔH = 795 - 770 = 25 kJ/mol

O=C(OCCl)C(O)C(F)(F)F + chlorine, ClCl → hydrogen chloride, Cl + O=C(OCCl)C(O)(Cl)C(F)(F)F
Broken: H-C in O=C(OCCl)C(O)C(F)(F)F 367, Cl-Cl in chlorine, ClCl 242
Formed: H-Cl in hydrogen chloride, Cl 431, C-Cl in O=C(OCCl)C(O)(Cl)C(F)(F)F 287
ΔH = 609 - 718 = -109 kJ/mol

O=C(OCCl)C(O)Cl + ammonia, N → NCl + O=C(CO)OCCl
Broken: Cl-C in O=C(OCCl)C(O)Cl 286, N-H in ammonia, N 449
Formed: Cl-N in NCl 256, C-H in O=C(CO)OCCl 352
ΔH = 735 - 608 = 127 kJ/mol